Calculated tautomers (isolated molecules, 298.15 K, machine-learned potential, ±0.02 eV):

tautomer A	tautomer B	ΔH (A to B) (eV)	ΔG (A to B) (eV)
CCC(O)=CC(F)(F)F	CC=C(O)CC(F)(F)F	0.023	0.010
CCC(O)=CC(F)(F)F	CCC(=O)CC(F)(F)F	-0.372	-0.387
Cc1ccc(C(O)C(=O)CO)cc1	Cc1ccc(C(O)C(O)=CO)cc1	0.407	0.402
Cc1ccc(C(O)C(=O)CO)cc1	C=C1C=CC(C(O)C(O)=CO)C=C1	1.575	1.636
Cc1ccc(C(O)C(=O)CO)cc1	Cc1ccc(C(O)=C(O)CO)cc1	0.317	0.336
Cc1ccc(C(O)C(=O)CO)cc1	Cc1ccc(C(O)C(O)C=O)cc1	0.096	0.122
O=C(O)CC(=O)OCO	O=C(C=C(O)O)OCO	0.299	0.356
O=C(O)CC(=O)OCO	O=C(O)C=C(O)OCO	0.357	0.411
CC(=O)Nc1c(O)c(N)cc2c(Br)noc12	CC(=O)N=C1C(O)=C(N)Cc2c(Br)noc21	1.059	1.012
CC(=O)Nc1c(O)c(N)cc2c(Br)noc12	C=C(O)NC1=C2ONC(Br)=C2CC(=N)C1=O	2.664	2.643
CC(=O)Nc1c(O)c(N)cc2c(Br)noc12	CC(O)=NC1=C(O)C(=N)Cc2c(Br)noc21	1.255	1.261
CC(=O)Nc1c(O)c(N)cc2c(Br)noc12	CC(O)=NC1C(=O)C(N)=Cc2c(Br)noc21	1.295	1.303
CS(=O)(=O)c1cccc(C(=O)NCC#N)c1	CS(=O)(=O)c1cccc(C(O)=NCC#N)c1	0.547	0.558
CC(C)c1cccc(C2CC2)n1	CC(C)=C1C=CC=C(C2CC2)N1	1.028	0.977